**Calculated effects of one substituent (gas phase, 298.15 K, ±0.5 kcal/mol)**

Bond dissociation enthalpy:

substituent      molecule                        product                                 bond dissociation enthalpy (kcal/mol)
methoxycarbonyl  COC(=O)c1cccc(C(=O)OCC(N)=O)c1  COC(=O)c1c[c]cc(C(=O)OCC(N)=O)c1 + [H]  112.9
carbamoyl        NC(=O)COC(=O)c1cccc(C(N)=O)c1   NC(=O)COC(=O)c1c[c]cc(C(N)=O)c1 + [H]   113.4
methyl           Cc1cccc(C(=O)OCC(N)=O)c1        Cc1c[c]cc(C(=O)OCC(N)=O)c1 + [H]        113.0
bromo            NC(=O)COC(=O)c1cccc(Br)c1       NC(=O)COC(=O)c1c[c]cc(Br)c1 + [H]       113.3
hydroxy          NC(=O)COC(=O)c1cccc(O)c1        NC(=O)COC(=O)c1c[c]cc(O)c1 + [H]        113.1

substituent     molecule                product                          bond dissociation enthalpy (kcal/mol)
methylthio      CSC(C)CCC(=O)O          CSC(C)C[CH]C(=O)O + [H]          94.2
ethynyl         C#CC(C)CCC(=O)O         C#CC(C)C[CH]C(=O)O + [H]         94.8
methylsulfonyl  CC(CCC(=O)O)S(C)(=O)=O  CC(C[CH]C(=O)O)S(C)(=O)=O + [H]  94.2
isopropyl       CC(C)C(C)CCC(=O)O       CC(C)C(C)C[CH]C(=O)O + [H]       93.3
hydroxymethyl   CC(CO)CCC(=O)O          CC(CO)C[CH]C(=O)O + [H]          92.2

Proton affinity:

substituent    molecule            product                 proton affinity (kcal/mol)
amino          N#Cc1ccnc(N)n1      N#Cc1ccnc(N)[nH+]1      206.6
dimethylamino  CN(C)c1nccc(C#N)n1  CN(C)c1nccc(C#N)[nH+]1  214.9
methoxy        COc1nccc(C#N)n1     COc1nccc(C#N)[nH+]1     206.9
vinyl          C=Cc1nccc(C#N)n1    C=Cc1nccc(C#N)[nH+]1    205.8
hydroxymethyl  N#Cc1ccnc(CO)n1     N#Cc1ccnc(CO)[nH+]1     208.3